Calculated conformers (gas phase, atoms numbered as in the SMILES, hydrogens last, ±0.1 kcal/mol)

O=[N+]([O-])[C@H]1CCC=C[C@@H]1B(O)O

conformer	shape	energy above the lowest (kcal/mol)
1	O1-N2-C4-C5 143°; C8-C9-B10-O11 42°; C9-B10-O11-H21 178°; C9-B10-O12-H22 -7°; hydrogen bond O12-H···O1 1.90 Å	0.00
2	O1-N2-C4-C5 44°; C8-C9-B10-O11 -85°; C9-B10-O11-H21 179°; C9-B10-O12-H22 9°	1.80
3	O1-N2-C4-C5 -107°; C8-C9-B10-O11 161°; C9-B10-O11-H21 1°; C9-B10-O12-H22 1°; hydrogen bond O11-H···O1 2.11 Å	3.27
4	O1-N2-C4-C5 -165°; C8-C9-B10-O11 166°; C9-B10-O11-H21 -5°; C9-B10-O12-H22 2°	3.94
5	O1-N2-C4-C5 -44°; C8-C9-B10-O11 51°; C9-B10-O11-H21 0°; C9-B10-O12-H22 -9°; hydrogen bond O12-H···O3 1.98 Å	3.94

C#C[C@H](O)[C@H](O)C[S@@](C)=O

conformer	shape	energy above the lowest (kcal/mol)
1	C2-C3-O4-H13 -173°; C2-C3-C5-O6 -180°; C3-C5-O6-H15 -167°; C3-C5-C7-S8 -173°; C5-C7-S8-C9 -163°; hydrogen bond O4-H···O6 2.22 Å; hydrogen bond O6-H···O10 1.87 Å	0.00
2	C2-C3-O4-H13 155°; C2-C3-C5-O6 -65°; C3-C5-O6-H15 54°; C3-C5-C7-S8 48°; C5-C7-S8-C9 175°; hydrogen bond O4-H···O10 1.91 Å	1.26
3	C2-C3-O4-H13 -75°; C2-C3-C5-O6 70°; C3-C5-O6-H15 -174°; C3-C5-C7-S8 -169°; C5-C7-S8-C9 -163°; hydrogen bond O4-H···O6 2.18 Å; hydrogen bond O6-H···O10 1.91 Å	1.34
4	C2-C3-O4-H13 30°; C2-C3-C5-O6 -63°; C3-C5-O6-H15 -169°; C3-C5-C7-S8 -170°; C5-C7-S8-C9 -165°; hydrogen bond O6-H···O10 1.92 Å	2.75
5	C2-C3-O4-H13 62°; C2-C3-C5-O6 -165°; C3-C5-O6-H15 -172°; C3-C5-C7-S8 -167°; C5-C7-S8-C9 -161°; hydrogen bond O6-H···O10 1.92 Å	2.91

C#C[C@H](O)[C@@H](O)C[S@](C)=O

conformer	shape	energy above the lowest (kcal/mol)
1	C2-C3-O4-H13 -166°; C2-C3-C5-O6 175°; C3-C5-O6-H15 172°; C3-C5-C7-S8 171°; C5-C7-S8-C9 163°; hydrogen bond O4-H···O6 2.13 Å; hydrogen bond O6-H···O10 1.90 Å	0.00
2	C2-C3-O4-H13 158°; C2-C3-C5-O6 77°; C3-C5-O6-H15 27°; C3-C5-C7-S8 -64°; C5-C7-S8-C9 180°; hydrogen bond O4-H···O10 1.82 Å; hydrogen bond O6-H···O4 2.07 Å	0.83
3	C2-C3-O4-H13 -49°; C2-C3-C5-O6 -43°; C3-C5-O6-H15 42°; C3-C5-C7-S8 -52°; C5-C7-S8-C9 -173°; hydrogen bond O4-H···O10 1.85 Å	1.85
4	C2-C3-O4-H13 -38°; C2-C3-C5-O6 176°; C3-C5-O6-H15 -45°; C3-C5-C7-S8 155°; C5-C7-S8-C9 70°; hydrogen bond O6-H···O4 2.18 Å	2.93

C#C[C@H](O)[C@@H](O)C[S@@](C)=O

conformer	shape	energy above the lowest (kcal/mol)
1	C2-C3-O4-H13 -165°; C2-C3-C5-O6 175°; C3-C5-O6-H15 -180°; C3-C5-C7-S8 173°; C5-C7-S8-C9 -77°; hydrogen bond O4-H···O6 2.13 Å; hydrogen bond O6-H···O10 1.89 Å	0.00
2	C2-C3-O4-H13 160°; C2-C3-C5-O6 76°; C3-C5-O6-H15 20°; C3-C5-C7-S8 -55°; C5-C7-S8-C9 -62°; hydrogen bond O4-H···O10 1.74 Å; hydrogen bond O6-H···O4 2.06 Å	1.18
3	C2-C3-O4-H13 -58°; C2-C3-C5-O6 -65°; C3-C5-O6-H15 53°; C3-C5-C7-S8 69°; C5-C7-S8-C9 175°; hydrogen bond O4-H···O10 1.80 Å	1.32
4	C2-C3-O4-H13 44°; C2-C3-C5-O6 -69°; C3-C5-O6-H15 179°; C3-C5-C7-S8 170°; C5-C7-S8-C9 -76°; hydrogen bond O6-H···O10 1.92 Å	1.40